# Bond dissociation enthalpy by substituent (calculated, isolated molecules, 298.15 K, ±2 kJ/mol)

substituent: molecule | product | bond dissociation enthalpy (kJ/mol)
- methylsulfonyl: CS(=O)(=O)CC(N)CCN | CS(=O)(=O)C[CH]N + [CH2]CN | 334
- ethyl: CCCC(N)CCN | CCC[CH]N + [CH2]CN | 345
- bromo: NCCC(N)CBr | [CH2]CN + N[CH]CBr | 323
- carbamoyl: NCCC(N)CC(N)=O | [CH2]CN + N[CH]CC(N)=O | 349
- methoxycarbonyl: COC(=O)CC(N)CCN | COC(=O)C[CH]N + [CH2]CN | 347
- acetamido: CC(=O)NCC(N)CCN | CC(=O)NC[CH]N + [CH2]CN | 345
- acetyl: CC(=O)CC(N)CCN | CC(=O)C[CH]N + [CH2]CN | 344
- ethynyl: C#CCC(N)CCN | C#CC[CH]N + [CH2]CN | 350

- carboxy: O=C=C(CC(=O)O)C(=O)O | O=C=[C]C(=O)O + [CH2]C(=O)O | 390
- mercapto: O=C=C(S)CC(=O)O | O=C=[C]S + [CH2]C(=O)O | 317
- H: O=C=CCC(=O)O | [CH]=C=O + [CH2]C(=O)O | 365
- chloro: O=C=C(Cl)CC(=O)O | O=C=[C]Cl + [CH2]C(=O)O | 355
- trifluoromethoxy: O=C=C(CC(=O)O)OC(F)(F)F | O=C=[C]OC(F)(F)F + [CH2]C(=O)O | 350
- dihydroxyboryl: O=C=C(CC(=O)O)B(O)O | O=C=[C]B(O)O + [CH2]C(=O)O | 359